Calculated effects of one substituent (isolated molecules, 298.15 K, ±0.5 kcal/mol):

**Bond dissociation enthalpy**

| substituent | molecule | product | bond dissociation enthalpy (kcal/mol) |
| --- | --- | --- | --- |
| allyl | C=CCc1ccc(-c2ccc(OC)cc2)s1 | C=CCc1[c]cc(-c2ccc(OC)cc2)s1 + [H] | 115.1 |
| 2-oxopropyl | COc1ccc(-c2ccc(CC(C)=O)s2)cc1 | COc1ccc(-c2c[c]c(CC(C)=O)s2)cc1 + [H] | 115.2 |
| fluoromethyl | COc1ccc(-c2ccc(CF)s2)cc1 | COc1ccc(-c2c[c]c(CF)s2)cc1 + [H] | 115.5 |
| propargyl | C#CCc1ccc(-c2ccc(OC)cc2)s1 | C#CCc1[c]cc(-c2ccc(OC)cc2)s1 + [H] | 115.7 |
| propynyl | CC#Cc1ccc(-c2ccc(OC)cc2)s1 | CC#Cc1[c]cc(-c2ccc(OC)cc2)s1 + [H] | 116.2 |

| substituent | molecule | product | bond dissociation enthalpy (kcal/mol) |
| --- | --- | --- | --- |
| methylthio | CSc1c[nH]c(S(C)(=O)=O)n1 | CSc1[c][nH]c(S(C)(=O)=O)n1 + [H] | 121.7 |
| ethynyl | C#Cc1c[nH]c(S(C)(=O)=O)n1 | C#Cc1[c][nH]c(S(C)(=O)=O)n1 + [H] | 121.8 |
| bromo | CS(=O)(=O)c1nc(Br)c[nH]1 | CS(=O)(=O)c1nc(Br)[c][nH]1 + [H] | 122.6 |
| carbamoyl | CS(=O)(=O)c1nc(C(N)=O)c[nH]1 | CS(=O)(=O)c1nc(C(N)=O)[c][nH]1 + [H] | 122.7 |
| nitro | CS(=O)(=O)c1nc([N+](=O)[O-])c[nH]1 | CS(=O)(=O)c1nc([N+](=O)[O-])[c][nH]1 + [H] | 123.4 |

**Proton affinity**

| substituent | molecule | product | proton affinity (kcal/mol) |
| --- | --- | --- | --- |
| trifluoromethyl | N#CN1CCOC(C(F)(F)F)C1 | N#CN1CC[OH+]C(C(F)(F)F)C1 | 173.0 |
| fluoro | N#CN1CCOC(F)C1 | N#CN1CC[OH+]C(F)C1 | 174.3 |
| mercapto | N#CN1CCOC(S)C1 | N#CN1CC[OH+]C(S)C1 | 181.0 |
| tert-butyl | CC(C)(C)C1CN(C#N)CCO1 | CC(C)(C)C1CN(C#N)CC[OH+]1 | 189.7 |
| hydroxymethyl | N#CN1CCOC(CO)C1 | N#CN1CC[OH+]C(CO)C1 | 190.8 |